## Calculated conformers (isolated molecules, atoms numbered as in the SMILES, hydrogens last, from a machine-learned potential, ±0.1 kcal/mol)

### C=CC/C=C\O[C@@H](S)C=C

conformer: shape | ΔE (kcal/mol)
- 1: C1-C2-C3-C4 117°; C2-C3-C4-C5 -107°; C4-C5-O6-C7 163°; C5-O6-C7-S8 69°; O6-C7-S8-H19 71° | 0.00
- 2: C1-C2-C3-C4 -12°; C2-C3-C4-C5 102°; C4-C5-O6-C7 -157°; C5-O6-C7-S8 65°; O6-C7-S8-H19 62° | 0.40
- 3: C1-C2-C3-C4 -9°; C2-C3-C4-C5 109°; C4-C5-O6-C7 174°; C5-O6-C7-S8 67°; O6-C7-S8-H19 65° | 0.56
- 4: C1-C2-C3-C4 -117°; C2-C3-C4-C5 -111°; C4-C5-O6-C7 169°; C5-O6-C7-S8 68°; O6-C7-S8-H19 66° | 0.57
- 5: C1-C2-C3-C4 10°; C2-C3-C4-C5 -113°; C4-C5-O6-C7 163°; C5-O6-C7-S8 68°; O6-C7-S8-H19 67° | 0.68

### C=CCO/C=C/Br

- 1: C1-C2-C3-O4 0°; C2-C3-O4-C5 180°; C3-O4-C5-C6 1° | 0.00
- 2: C1-C2-C3-O4 125°; C2-C3-O4-C5 178°; C3-O4-C5-C6 1° | 0.00
- 3: C1-C2-C3-O4 -136°; C2-C3-O4-C5 76°; C3-O4-C5-C6 -2° | 0.49
- 4: C1-C2-C3-O4 3°; C2-C3-O4-C5 82°; C3-O4-C5-C6 -7° | 0.58

### C=CCO/C=C/C(=C)C

- 1: C1-C2-C3-O4 0°; C2-C3-O4-C5 180°; C3-O4-C5-C6 0°; C5-C6-C7-C8 180° | 0.00
- 2: C1-C2-C3-O4 125°; C2-C3-O4-C5 179°; C3-O4-C5-C6 0°; C5-C6-C7-C8 179° | 0.08
- 3: C1-C2-C3-O4 -137°; C2-C3-O4-C5 76°; C3-O4-C5-C6 0°; C5-C6-C7-C8 180° | 0.71
- 4: C1-C2-C3-O4 124°; C2-C3-O4-C5 -68°; C3-O4-C5-C6 -174°; C5-C6-C7-C8 -180° | 1.28
- 5: C1-C2-C3-O4 127°; C2-C3-O4-C5 180°; C3-O4-C5-C6 -172°; C5-C6-C7-C8 179° | 1.99

### C=CCO/C=C\C(=C)C

- 1: C1-C2-C3-O4 1°; C2-C3-O4-C5 79°; C3-O4-C5-C6 -170°; C5-C6-C7-C8 -179° | 0.00
- 2: C1-C2-C3-O4 125°; C2-C3-O4-C5 -71°; C3-O4-C5-C6 177°; C5-C6-C7-C8 177° | 0.31
- 3: C1-C2-C3-O4 -126°; C2-C3-O4-C5 68°; C3-O4-C5-C6 177°; C5-C6-C7-C8 179° | 0.33
- 4: C1-C2-C3-O4 1°; C2-C3-O4-C5 176°; C3-O4-C5-C6 174°; C5-C6-C7-C8 178° | 0.34
- 5: C1-C2-C3-O4 125°; C2-C3-O4-C5 171°; C3-O4-C5-C6 167°; C5-C6-C7-C8 180° | 0.75

### C=CCO/C=C/C(=O)O

- 1: C1-C2-C3-O4 0°; C2-C3-O4-C5 180°; C3-O4-C5-C6 0°; C5-C6-C7-O8 0°; C6-C7-O9-H17 -180° | 0.00
- 2: C1-C2-C3-O4 2°; C2-C3-O4-C5 82°; C3-O4-C5-C6 -4°; C5-C6-C7-O8 0°; C6-C7-O9-H17 -180° | 0.55

### C=CCO/C=C\C(=O)O

- 1: C1-C2-C3-O4 3°; C2-C3-O4-C5 81°; C3-O4-C5-C6 -173°; C5-C6-C7-O8 4°; C6-C7-O9-H17 -180° | 0.00
- 2: C1-C2-C3-O4 2°; C2-C3-O4-C5 79°; C3-O4-C5-C6 -166°; C5-C6-C7-O8 178°; C6-C7-O9-H17 -1° | 0.01
- 3: C1-C2-C3-O4 122°; C2-C3-O4-C5 -69°; C3-O4-C5-C6 180°; C5-C6-C7-O8 -179°; C6-C7-O9-H17 0° | 0.05
- 4: C1-C2-C3-O4 0°; C2-C3-O4-C5 -177°; C3-O4-C5-C6 180°; C5-C6-C7-O8 -1°; C6-C7-O9-H17 -180° | 0.08